Relaxed molecules, calculated positions (Å). Atoms in the order of the SMILES, hydrogens last

C=CCN(C)/C=C/c1ccc(Cl)cc1

28
C=CCN(C)/C=C/c1ccc(Cl)cc1
C 1.141 -2.557 -3.673
C 0.670 -2.169 -2.490
C 1.442 -2.278 -1.206
N 1.637 -0.995 -0.547
C 2.450 -0.041 -1.266
C 0.578 -0.510 0.185
C 0.264 0.785 0.389
C -0.807 1.229 1.279
C -1.364 2.502 1.102
C -2.396 2.964 1.908
C -2.887 2.146 2.915
Cl -4.171 2.713 3.931
C -2.348 0.885 3.129
C -1.311 0.440 2.321
H 2.128 -2.992 -3.765
H 0.557 -2.455 -4.576
H -0.318 -1.726 -2.417
H 2.420 -2.722 -1.402
H 0.916 -2.927 -0.504
H 1.895 0.479 -2.055
H 3.285 -0.568 -1.723
H 2.841 0.698 -0.570
H -0.019 -1.289 0.647
H 0.804 1.561 -0.138
H -0.988 3.138 0.311
H -2.819 3.946 1.757
H -2.726 0.269 3.932
H -0.873 -0.527 2.524

C=CO[C@H](O)/C=C\C(F)(F)F

18
C=CO[C@H](O)/C=C\C(F)(F)F
C 2.734 0.214 -1.272
C 1.666 -0.028 -2.029
O 0.423 -0.420 -1.616
C 0.177 -0.383 -0.228
O 0.829 -1.416 0.453
C -1.317 -0.487 -0.115
C -2.116 0.061 0.797
C -1.717 0.949 1.930
F -2.048 2.224 1.680
F -2.366 0.592 3.046
F -0.412 0.927 2.205
H 2.747 0.073 -0.203
H 3.635 0.547 -1.759
H 1.683 0.072 -3.104
H 0.575 0.539 0.184
H 0.460 -2.254 0.159
H -1.773 -1.101 -0.883
H -3.182 -0.110 0.754

CC(C)(C)CC(=O)SCC(N)=O

27
CC(C)(C)CC(=O)SCC(N)=O
C -1.117 -0.802 -1.169
C -1.075 -1.339 0.258
C -2.408 -2.005 0.589
C 0.047 -2.366 0.394
C -0.885 -0.183 1.264
C 0.306 0.692 0.966
O 1.459 0.326 1.067
S -0.150 2.316 0.438
C 1.480 3.050 0.194
C 2.022 2.779 -1.199
N 2.599 1.564 -1.348
O 1.936 3.602 -2.089
H -1.332 -1.613 -1.866
H -1.891 -0.042 -1.285
H -0.164 -0.356 -1.460
H -2.419 -2.370 1.617
H -2.579 -2.857 -0.071
H -3.238 -1.308 0.465
H -0.124 -3.191 -0.300
H 1.019 -1.929 0.179
H 0.077 -2.775 1.405
H -1.787 0.433 1.276
H -0.740 -0.594 2.264
H 2.134 2.657 0.970
H 1.353 4.122 0.306
H 2.909 1.297 -2.265
H 2.566 0.892 -0.599